**Conformers (calculated, gas phase, atoms numbered as in the SMILES, hydrogens last, machine-learned potential, ±0.4 kJ/mol)**

C=C[C@]([N+](=O)[O-])([C@]1(C(N)=O)[C@@H](S)[C@H]1SC)S(=O)(=O)CS(N)(=O)=O:

conformer,shape,relative energy (kJ/mol)
1,C1-C2-C3-N4 17°; C2-C3-N4-O5 -94°; C2-C3-C7-C8 -174°; C3-C7-C8-N9 -75°; C7-C8-N9-H27 -178°; hydrogen bond N9-H···O5 2.13 Å,0.0
2,C1-C2-C3-N4 12°; C2-C3-N4-O5 -87°; C2-C3-C7-C8 -173°; C3-C7-C8-N9 -78°; C7-C8-N9-H27 -175°,22.1
3,C1-C2-C3-N4 15°; C2-C3-N4-O5 -77°; C2-C3-C7-C8 -178°; C3-C7-C8-N9 121°; C7-C8-N9-H27 -24°,25.3
4,C1-C2-C3-N4 -157°; C2-C3-N4-O5 122°; C2-C3-C7-C8 171°; C3-C7-C8-N9 -81°; C7-C8-N9-H27 -21°,26.6
5,C1-C2-C3-N4 16°; C2-C3-N4-O5 -88°; C2-C3-C7-C8 -173°; C3-C7-C8-N9 -68°; C7-C8-N9-H27 -174°; hydrogen bond N9-H···O5 2.21 Å,28.2

C=C[C@H]([Si@](C)(CBr)c1ccccc1)S(N)(=O)=O:

conformer,shape,relative energy (kJ/mol)
1,C1-C2-C3-Si4 -112°; C2-C3-Si4-C5 161°; C3-Si4-C6-Br7 63°; C3-Si4-C8-C9 79°; C2-C3-S14-N15 50°,0.0
2,C1-C2-C3-Si4 -102°; C2-C3-Si4-C5 -45°; C3-Si4-C6-Br7 -173°; C3-Si4-C8-C9 77°; C2-C3-S14-N15 -55°,0.8
3,C1-C2-C3-Si4 -99°; C2-C3-Si4-C5 -45°; C3-Si4-C6-Br7 -173°; C3-Si4-C8-C9 -104°; C2-C3-S14-N15 -58°,0.9
4,C1-C2-C3-Si4 -109°; C2-C3-Si4-C5 -164°; C3-Si4-C6-Br7 63°; C3-Si4-C8-C9 -87°; C2-C3-S14-N15 -52°,1.0
5,C1-C2-C3-Si4 -119°; C2-C3-Si4-C5 -140°; C3-Si4-C6-Br7 -47°; C3-Si4-C8-C9 -74°; C2-C3-S14-N15 -53°,6.4

C=C[C@H]([Si@@](C)(CBr)c1ccccc1)S(N)(=O)=O:

conformer,shape,relative energy (kJ/mol)
1,C1-C2-C3-Si4 -112°; C2-C3-Si4-C5 49°; C3-Si4-C6-Br7 -56°; C3-Si4-C8-C9 -73°; C2-C3-S14-N15 -73°,0.0
2,C1-C2-C3-Si4 -111°; C2-C3-Si4-C5 86°; C3-Si4-C6-Br7 -175°; C3-Si4-C8-C9 -78°; C2-C3-S14-N15 -53°,0.1
3,C1-C2-C3-Si4 -114°; C2-C3-Si4-C5 42°; C3-Si4-C6-Br7 -176°; C3-Si4-C8-C9 84°; C2-C3-S14-N15 52°,0.5
4,C1-C2-C3-Si4 -99°; C2-C3-Si4-C5 -168°; C3-Si4-C6-Br7 177°; C3-Si4-C8-C9 -98°; C2-C3-S14-N15 -53°,2.3